# Conformers (calculated, isolated molecules, atoms numbered as in the SMILES, hydrogens last, ±0.1 kcal/mol)

## N#C[C@@H]1C[C@H](C=O)C(=O)O1

{"conformer": "1", "shape": "C4-C5-C6-O7 10°", "delta_e_kcal_per_mol": 0.00}
{"conformer": "2", "shape": "C4-C5-C6-O7 12°", "delta_e_kcal_per_mol": 0.13}

## N#C[C@@H]1C[C@@H](CO)OC1=O

{"conformer": "1", "shape": "C4-C5-C6-O7 55°; C5-C6-O7-H17 69°", "delta_e_kcal_per_mol": 0.00}
{"conformer": "2", "shape": "C4-C5-C6-O7 54°; C5-C6-O7-H17 87°", "delta_e_kcal_per_mol": 0.05}
{"conformer": "3", "shape": "C4-C5-C6-O7 -179°; C5-C6-O7-H17 -62°", "delta_e_kcal_per_mol": 1.05}
{"conformer": "4", "shape": "C4-C5-C6-O7 176°; C5-C6-O7-H17 -56°", "delta_e_kcal_per_mol": 1.51}

## N#C[C@@H]1C[C@@H](Cc2ccccc2)OC1=O

{"conformer": "1", "shape": "C4-C5-C6-C7 52°; C5-C6-C7-C8 79°", "delta_e_kcal_per_mol": 0.00}
{"conformer": "2", "shape": "C4-C5-C6-C7 52°; C5-C6-C7-C8 -102°", "delta_e_kcal_per_mol": 1.41}
{"conformer": "3", "shape": "C4-C5-C6-C7 -64°; C5-C6-C7-C8 103°", "delta_e_kcal_per_mol": 1.61}
{"conformer": "4", "shape": "C4-C5-C6-C7 -70°; C5-C6-C7-C8 -74°", "delta_e_kcal_per_mol": 2.05}
{"conformer": "5", "shape": "C4-C5-C6-C7 -176°; C5-C6-C7-C8 -80°", "delta_e_kcal_per_mol": 2.40}

## N#C[C@@H]1C[C@H](Cc2ccccc2)OC1=O

{"conformer": "1", "shape": "C4-C5-C6-C7 66°; C5-C6-C7-C8 78°", "delta_e_kcal_per_mol": 0.00}
{"conformer": "2", "shape": "C4-C5-C6-C7 -51°; C5-C6-C7-C8 -75°", "delta_e_kcal_per_mol": 0.09}
{"conformer": "3", "shape": "C4-C5-C6-C7 -52°; C5-C6-C7-C8 102°", "delta_e_kcal_per_mol": 0.25}
{"conformer": "4", "shape": "C4-C5-C6-C7 174°; C5-C6-C7-C8 78°", "delta_e_kcal_per_mol": 0.77}
{"conformer": "5", "shape": "C4-C5-C6-C7 -177°; C5-C6-C7-C8 90°", "delta_e_kcal_per_mol": 1.32}